# Geometry of CC(=O)N(C(F)(F)F)[C@@]1(COc2cc[nH]c2)CCCN1C(C)C, C15H22F3N3O2 (computed, gas phase, Å, at the energy minimum)

Rotational constants (GHz): 0.344, 0.220, 0.185

45
CC(=O)N(C(F)(F)F)[C@@]1(COc2cc[nH]c2)CCCN1C(C)C
H 1.709 -0.318 3.664
H 0.091 -4.062 1.042
H 1.360 -3.291 0.087
N -3.302 3.437 -1.488
O -0.305 -1.357 -2.836
H -1.804 -0.083 2.418
C 0.332 0.310 2.113
C 0.842 -1.189 -2.469
H -0.773 -0.635 3.739
H -3.473 1.342 -1.061
C 0.465 -3.107 0.682
C -2.823 2.192 -1.145
H -0.124 4.101 -1.179
F 3.107 -1.063 -0.069
H -4.261 3.646 -1.680
C -1.100 0.101 -0.432
H 2.448 0.681 2.406
H -1.515 -2.315 0.391
C -0.558 -2.337 -0.137
N 0.574 -0.815 1.212
H -1.815 0.134 0.394
C -1.112 3.679 -1.228
H 2.296 -0.634 -3.949
C 1.975 -1.523 -3.413
H 2.836 -1.951 -2.909
H 1.564 -2.230 -4.127
C -0.911 0.151 2.996
C -2.277 4.335 -1.540
N 1.101 -0.782 -1.161
C 1.551 0.535 3.002
H 1.398 1.413 3.629
H -1.095 1.080 3.536
F 2.183 0.880 -0.032
C 0.765 -2.133 1.813
H 1.778 -2.246 2.200
H 0.068 -2.294 2.642
C -1.462 2.327 -0.983
H -2.452 5.365 -1.792
C -0.005 -0.906 -0.101
H -0.727 -2.719 -1.136
H -1.608 -0.233 -1.336
H 0.203 1.187 1.484
F 3.062 0.160 -1.828
C 2.336 -0.214 -0.771
O -0.545 1.382 -0.648